Distorted molecules, calculated positions (Å) and forces (eV/Å, ±0.009). Atoms in the order of the SMILES, hydrogens last

C=CC[C@@H]1N[C@H]1C#N

Energy above the relaxed shape: 2.97 eV

atom	x (Å)	y (Å)	z (Å)	Fx (eV/Å)	Fy (eV/Å)	Fz (eV/Å)
C1	-0.41	0.31	-2.52	2.36	-0.95	2.67
C2	0.52	0.02	-1.52	-3.24	-0.64	-3.34
C3	0.74	0.89	-0.44	-0.87	2.40	2.86
C4	0.46	0.29	1.06	-1.52	3.88	-9.01
N5	0.86	-0.91	1.18	1.56	-8.33	0.97
C6	-0.61	-0.67	1.18	1.90	-0.94	-10.39
C7	-1.33	-0.73	2.22	-2.89	-0.29	5.27
N8	-1.93	-0.71	3.18	-1.99	-0.12	2.94
H9	-1.03	1.21	-2.37	0.32	-0.56	-0.82
H10	-0.44	-0.43	-3.31	-0.72	0.53	-0.23
H11	0.97	-0.93	-1.47	0.77	-1.02	-0.46
H12	1.78	1.20	-0.45	0.39	0.25	0.32
H13	0.10	1.78	-0.70	0.68	-0.41	1.07
H14	0.52	0.92	1.74	0.79	5.81	6.00
H15	1.04	-1.24	2.12	0.59	0.13	0.27
H16	-1.23	-0.91	0.19	1.87	0.27	1.89

C=C[C@@H](N/C=C\C(N)=O)c1ccc(C#N)cc1

Energy above the relaxed shape: 0.86 eV

atom	x (Å)	y (Å)	z (Å)	Fx (eV/Å)	Fy (eV/Å)	Fz (eV/Å)
C1	2.47	0.80	-2.25	2.42	-1.44	-1.10
C2	1.32	1.31	-1.98	-4.14	2.29	2.02
C3	0.08	0.56	-1.38	1.64	-0.50	-0.84
N4	0.45	-0.86	-1.21	-1.84	1.11	-0.22
C5	-0.58	-1.76	-1.13	1.37	0.55	-0.20
C6	-0.39	-2.98	-0.57	-1.63	-0.69	-0.14
C7	0.78	-3.38	0.16	1.98	1.63	0.46
N8	0.78	-4.60	0.70	1.94	-0.22	0.85
O9	1.76	-2.60	0.33	-1.17	-1.06	-0.28
C10	-0.45	1.25	-0.13	1.80	-2.46	0.45
C11	-1.18	2.37	-0.25	-1.45	2.15	0.13
C12	-1.66	3.04	0.91	-0.92	1.57	-4.55
C13	-1.39	2.54	2.11	-0.26	0.64	3.38
C14	-1.83	3.23	3.30	-0.30	-0.24	-0.39
N15	-2.27	3.74	4.24	0.09	0.14	0.18
C16	-0.67	1.40	2.28	2.44	-3.63	-1.02
C17	-0.14	0.68	1.15	-2.92	4.36	-0.20
H18	3.25	1.44	-2.63	0.21	-0.07	0.05
H19	2.64	-0.27	-2.22	0.09	0.22	0.09
H20	1.15	2.42	-1.99	0.31	-1.06	-0.22
H21	-0.69	0.61	-2.15	-0.13	-0.05	0.01
H22	1.24	-1.07	-0.63	0.15	-0.25	0.11
H23	-1.52	-1.49	-1.62	0.40	-0.13	0.27
H24	-1.23	-3.67	-0.61	0.18	0.04	0.01
H25	1.66	-4.96	1.11	-0.99	0.60	-0.43
H26	0.07	-5.25	0.54	-1.04	-0.82	-0.32
H27	-1.41	2.78	-1.27	0.15	-0.32	1.02
H28	-2.28	3.96	0.75	0.69	-0.91	0.45
H29	-0.44	0.95	3.24	-0.30	0.54	0.00
H30	0.39	-0.19	1.21	1.23	-1.98	0.46

O/N=C(\CC(F)(F)F)c1ccncc1

Energy above the relaxed shape: 1.46 eV

atom	x (Å)	y (Å)	z (Å)	Fx (eV/Å)	Fy (eV/Å)	Fz (eV/Å)
O1	2.90	-0.71	0.91	-0.06	0.02	-0.02
N2	1.74	-1.10	0.26	0.00	-0.03	-0.02
C3	0.90	-0.13	0.13	-0.02	0.19	0.07
C4	1.20	1.26	0.61	0.04	0.02	0.01
C5	0.74	1.54	2.02	0.03	0.01	0.02
F6	-0.60	1.48	2.12	-0.01	-0.01	0.00
F7	1.11	2.76	2.40	-0.01	-0.01	-0.01
F8	1.24	0.67	2.90	-0.01	0.01	-0.01
C9	-0.35	-0.45	-0.58	0.80	0.37	0.53
C10	-1.39	0.47	-0.70	-0.02	0.12	0.03
C11	-2.55	0.11	-1.39	-0.89	1.43	0.17
N12	-2.73	-1.07	-1.96	-1.94	3.59	0.56
C13	-1.70	-1.76	-1.75	-2.17	-10.82	-5.46
C14	-0.54	-1.70	-1.18	3.83	2.34	2.78
H15	3.41	-1.53	0.92	0.03	-0.04	0.00
H16	2.28	1.42	0.60	-0.01	0.01	0.01
H17	0.74	2.01	-0.04	0.00	0.00	0.00
H18	-1.33	1.45	-0.25	-0.02	-0.03	-0.02
H19	-3.36	0.82	-1.47	0.05	0.09	0.06
H20	-1.89	-2.91	-2.32	0.74	2.87	1.53
H21	0.23	-2.45	-1.13	-0.35	-0.12	-0.21